Effects of one substituent (computed, gas phase, 298.15 K, machine-learned potential, ±2 kJ/mol)

**Bond dissociation enthalpy**

substituent: molecule, product, bond dissociation enthalpy (kJ/mol)
carbamoyl: C#Cc1cc(C(N)=O)ccn1, C#Cc1cc(C(N)=O)[c]cn1 + [H], 469.4
tert-butyl: C#Cc1cc(C(C)(C)C)ccn1, C#Cc1cc(C(C)(C)C)[c]cn1 + [H], 470.4
cyclopropyl: C#Cc1cc(C2CC2)ccn1, C#Cc1cc(C2CC2)[c]cn1 + [H], 473.2
ethyl: C#Cc1cc(CC)ccn1, C#Cc1cc(CC)[c]cn1 + [H], 474.9
methoxy: C#Cc1cc(OC)ccn1, C#Cc1cc(OC)[c]cn1 + [H], 476.1

4-aminophenyl: N#CC(O)(Cc1ccc(N)cc1)C(F)(F)F, N#CC([O])(Cc1ccc(N)cc1)C(F)(F)F + [H], 462.0
H: CC(O)(C#N)C(F)(F)F, CC([O])(C#N)C(F)(F)F + [H], 464.6
mercapto: N#CC(O)(CS)C(F)(F)F, N#CC([O])(CS)C(F)(F)F + [H], 467.8
fluoromethyl: N#CC(O)(CCF)C(F)(F)F, N#CC([O])(CCF)C(F)(F)F + [H], 469.9
methylsulfonyl: CS(=O)(=O)CC(O)(C#N)C(F)(F)F, CS(=O)(=O)CC([O])(C#N)C(F)(F)F + [H], 490.4

**Hydrolysis of the C(=O)-N bond with O**

substituent: molecule, product, reaction enthalpy (kJ/mol)
tert-butyl: CCNC(=O)OCC(C)(C)C, CC(C)(C)COC(=O)O + CCN, 36.6
methyl: CCNC(=O)OCC, CCN + CCOC(=O)O, 36.8
dimethylamino: CCNC(=O)OCN(C)C, CCN + CN(C)COC(=O)O, 38.7
mercapto: CCNC(=O)OCS, CCN + O=C(O)OCS, 41.5
hydroxy: CCNC(=O)OCO, CCN + O=C(O)OCO, 41.7